# Bond dissociation enthalpy by substituent, computed (gas phase, 298.15 K, machine-learned potential, ±0.5 kcal/mol)

substituent: molecule, product, bond dissociation enthalpy (kcal/mol)
4-pyridyl: COC(CC(=O)O)(Cc1ccncc1)OC, [CH2]OC(CC(=O)O)(Cc1ccncc1)OC + [H], 96.2
methoxymethyl: COCCC(CC(=O)O)(OC)OC, [CH2]OC(CCOC)(CC(=O)O)OC + [H], 96.4
carboxymethyl: COC(CCC(=O)O)(CC(=O)O)OC, [CH2]OC(CCC(=O)O)(CC(=O)O)OC + [H], 96.5
methyl: CCC(CC(=O)O)(OC)OC, [CH2]OC(CC)(CC(=O)O)OC + [H], 96.6
fluoro: COC(CF)(CC(=O)O)OC, [CH2]OC(CF)(CC(=O)O)OC + [H], 96.6
H: COC(C)(CC(=O)O)OC, [CH2]OC(C)(CC(=O)O)OC + [H], 96.6

tert-butyl: CCCC(N)CC(C)(C)C, CCC[CH]CC(C)(C)C + [NH2], 83.4
bromo: CCCC(N)CBr, CCC[CH]CBr + [NH2], 83.6
methyl: CCCC(N)CC, CC[CH]CCC + [NH2], 85.4
trifluoromethyl: CCCC(N)CC(F)(F)F, CCC[CH]CC(F)(F)F + [NH2], 85.5
ethyl: CCCC(N)CCC, CCC[CH]CCC + [NH2], 85.6
H: CCCC(C)N, C[CH]CCC + [NH2], 85.9
chloro: CCCC(N)CCl, CCC[CH]CCl + [NH2], 85.9
benzyl: CCCC(N)CCc1ccccc1, CCC[CH]CCc1ccccc1 + [NH2], 86.0
nitro: CCCC(N)C[N+](=O)[O-], CCC[CH]C[N+](=O)[O-] + [NH2], 86.2
dimethylamino: CCCC(N)CN(C)C, CCC[CH]CN(C)C + [NH2], 86.5
cyclopropyl: CCCC(N)CC1CC1, CCC[CH]CC1CC1 + [NH2], 86.6
acetoxy: CCCC(N)COC(C)=O, CCC[CH]COC(C)=O + [NH2], 86.6
vinyl: C=CCC(N)CCC, C=CC[CH]CCC + [NH2], 87.2
fluoro: CCCC(N)CF, CCC[CH]CF + [NH2], 87.2
methoxy: CCCC(N)COC, CCC[CH]COC + [NH2], 87.4
acetamido: CCCC(N)CNC(C)=O, CCC[CH]CNC(C)=O + [NH2], 87.5
amino: CCCC(N)CN, CCC[CH]CN + [NH2], 87.6
methoxycarbonyl: CCCC(N)CC(=O)OC, CCC[CH]CC(=O)OC + [NH2], 87.9
ethynyl: C#CCC(N)CCC, C#CC[CH]CCC + [NH2], 88.1
carbamoyl: CCCC(N)CC(N)=O, CCC[CH]CC(N)=O + [NH2], 88.7